Calculated isomers (gas phase, 298.15 K):

C13H17F2NO2S2 (±1.3 kJ/mol)

isomer	enthalpy above the lowest of these (kJ/mol)
C#C[C@H]1S[C@H]2C[C@H](C(F)F)[C@@H](SCC)[C@@H]2C[C@@H]1[N+](=O)[O-]	0.0
C#C[C@H]1S[C@H]2C[C@@H](C(F)F)[C@H](SCC)[C@@H]2C[C@@H]1[N+](=O)[O-]	4.0
C#C[C@H]1S[C@H]2C[C@H](C(F)F)[C@H](SCC)[C@H]2C[C@@H]1[N+](=O)[O-]	5.7
C#C[C@H]1S[C@H]2C[C@@H](C(F)F)[C@@H](SCC)[C@@H]2C[C@H]1[N+](=O)[O-]	26.2

C11H24N2 (±1 kJ/mol)

isomer	enthalpy above the lowest of these (kJ/mol)
CC(C)(C)[C@H]1CCNCC[C@@H]1CN	0.0
CC(C)(C)[C@H]1CCNCC[C@H]1CN	8.6

C10H16N4O3S2 (±1.2 kJ/mol)

isomer	enthalpy above the lowest of these (kJ/mol)
NS(=O)(=O)c1cncnc1[C@H](O)[C@@H]1CCSCNC1	0.0
NS(=O)(=O)c1cncnc1[C@H](O)[C@H]1CCSCNC1	2.1

C10H17NO2 (±1 kJ/mol)

isomer	enthalpy above the lowest of these (kJ/mol)
C=C(C)/C=N/OC(=O)CC(C)(C)C	0.0
C=C(C)/C=N\OC(=O)CC(C)(C)C	17.8

C11H16F2N2O (±3 kJ/mol)

isomer	enthalpy above the lowest of these (kJ/mol)
CCOCC(C)(C)c1cncc(C(F)F)n1	0.0
FC(F)c1nnoc1CCC1CCCCC1	79.4

C12H14O (±1 kJ/mol)

isomer	enthalpy above the lowest of these (kJ/mol)
CC(=O)C/C=C/c1cccc(C)c1	0.0
CC(=O)C/C=C\c1cccc(C)c1	4.9